Calculated tautomeric equilibria (isolated molecules, 298.15 K, ±1.5 kJ/mol):

{"tautomer_a": "CC#CCC(O)OC(C)=O", "tautomer_b": "C=C(O)OC(O)CC#CC", "delta_h_a_to_b_kj_per_mol": 113.4, "delta_g_a_to_b_kj_per_mol": 115.5}
{"tautomer_a": "CC(=O)CC(O)CN", "tautomer_b": "C=C(O)CC(O)CN", "delta_h_a_to_b_kj_per_mol": 42.4, "delta_g_a_to_b_kj_per_mol": 46.5}
{"tautomer_a": "CC(=O)CC(O)CN", "tautomer_b": "CC(O)=CC(O)CN", "delta_h_a_to_b_kj_per_mol": 31.9, "delta_g_a_to_b_kj_per_mol": 36.8}
{"tautomer_a": "CNC1CC(C(=O)OC)NC1N", "tautomer_b": "CNC1CC(=C(O)OC)NC1N", "delta_h_a_to_b_kj_per_mol": 105.5, "delta_g_a_to_b_kj_per_mol": 104.4}
{"tautomer_a": "C[Si](C)(C)OC=CS", "tautomer_b": "C[Si](C)(C)OCC=S", "delta_h_a_to_b_kj_per_mol": 28.8, "delta_g_a_to_b_kj_per_mol": 29.7}